Relaxed molecules: calculated positions (bohr); atoms in the order of the SMILES, hydrogens last

atom x y z
O1 -2.444 4.768 9.235
N2 -0.459 5.395 8.235
O3 0.848 7.175 8.913
C4 0.419 3.904 6.069
C5 2.697 4.541 4.938
C6 3.506 3.120 2.891
C7 2.068 1.102 1.987
C8 3.045 -0.419 -0.221
N9 1.101 -1.986 -1.331
C10 0.726 -1.757 -3.697
C11 -1.169 -3.229 -5.017
C12 -1.720 -3.137 -7.551
C13 -3.688 -4.820 -8.238
C14 -4.581 -6.142 -6.204
S15 -3.054 -5.370 -3.464
C16 -0.212 0.514 3.163
C17 -1.050 1.914 5.218
H18 3.781 6.110 5.656
H19 5.274 3.593 1.978
H20 3.902 0.863 -1.610
H21 4.540 -1.670 0.465
H22 1.810 -0.433 -4.863
H23 -0.742 -1.908 -8.853
H24 -4.404 -5.040 -10.133
H25 -6.066 -7.535 -6.182
H26 -1.326 -1.043 2.456
H27 -2.809 1.488 6.156

Bonds of each atom but hydrogen, with their lengths:
O1: N2 2.309
N2: O1 2.309, O3 2.310, C4 2.772
O3: N2 2.310
C4: N2 2.772, C5 2.622, C17 2.616
C5: C4 2.622, C6 2.620, H18 2.038
C6: C5 2.620, C7 2.638, H19 2.045
C7: C6 2.638, C8 2.854, C16 2.632
C8: C7 2.854, N9 2.733, H20 2.075, H21 2.067
N9: C8 2.733, C10 2.406
C10: N9 2.406, C11 2.739, H22 2.071
C11: C10 2.739, C12 2.595, S15 3.248
C12: C11 2.595, C13 2.679, H23 2.040
C13: C12 2.679, C14 2.585, H24 2.038
C14: C13 2.585, S15 3.230, H25 2.036
S15: C11 3.248, C14 3.230
C16: C7 2.632, C17 2.624, H26 2.041
C17: C4 2.616, C16 2.624, H27 2.038

Double bonds: O1=N2, N9=C10
Aromatic bonds: C4:C5, C4:C17, C5:C6, C6:C7, C7:C16, C11:C12, C11:S15, C12:C13, C13:C14, C14:S15, C16:C17

N9=C10 E: C8 and C11 on opposite sides

SMILES: O=[N+]([O-])c1ccc(C/N=C/c2cccs2)cc1

---

atom x y z
N1 0.399 -2.200 -5.715
C2 -0.634 -3.205 -4.073
C3 -1.875 -4.390 -1.909
C4 -1.619 -2.770 0.462
O5 -3.051 -4.002 2.337
C6 1.145 -2.478 1.261
C7 1.307 -0.633 3.437
O8 0.217 -1.057 5.415
C9 2.690 1.833 2.980
C10 1.323 3.271 0.955
C11 1.839 3.344 -1.577
C12 -0.014 4.685 -2.987
C13 -1.907 5.600 -1.494
S14 -1.453 4.837 1.618
H15 -3.873 -4.653 -2.322
H16 -1.047 -6.246 -1.571
H17 -2.400 -0.892 0.061
H18 -2.553 -3.301 3.947
H19 1.837 -4.313 1.903
H20 2.276 -1.834 -0.333
H21 4.605 1.431 2.326
H22 2.781 2.873 4.751
H23 3.473 2.448 -2.411
H24 0.059 4.947 -5.008
H25 -3.525 6.701 -2.047

Bonds of each atom but hydrogen, with their lengths:
N1: C2 2.185
C2: N1 2.185, C3 2.762
C3: C2 2.762, C4 2.883, H15 2.057, H16 2.060
C4: C3 2.883, O5 2.662, C6 2.892, H17 2.073
O5: C4 2.662, H18 1.825
C6: C4 2.892, C7 2.857, H19 2.064, H20 2.058
C7: C6 2.857, O8 2.298, C9 2.864
O8: C7 2.298
C9: C7 2.864, C10 2.835, H21 2.063, H22 2.056
C10: C9 2.835, C11 2.585, S14 3.255
C11: C10 2.585, C12 2.687, H23 2.042
C12: C11 2.687, C13 2.579, H24 2.039
C13: C12 2.579, S14 3.236, H25 2.034
S14: C10 3.255, C13 3.236

Double bond: C7=O8
Triple bond: N1#C2
Aromatic bonds: C10:C11, C10:S14, C11:C12, C12:C13, C13:S14

C4 [C@@H]: H17, O5, C6 clockwise seen from C3

SMILES: N#CC[C@@H](O)CC(=O)Cc1cccs1